Calculated reaction enthalpies from bond strengths (gas phase, 298.15 K, bond dissociation enthalpies in kcal/mol, from a machine-learned potential, ±0.5 kcal/mol)

CSCS(=O)(=O)NCCN + water (O) -> CSCS(=O)(=O)NCO + methylamine (CN): ΔH 9.7 kcal/mol
  broken: C-C in CSCS(=O)(=O)NCCN 78.7, O-H in water (O) 118.6
  formed: C-O in CSCS(=O)(=O)NCO 94.9, C-H in methylamine (CN) 92.7

CSCS(=O)(=O)NCOC(C)=O + hydrogen sulfide (S) -> methanethiol (CS) + CSCS(=O)(=O)NCOC=O: ΔH 12.9 kcal/mol
  broken: C-C in CSCS(=O)(=O)NCOC(C)=O 96.2, S-H in hydrogen sulfide (S) 90.9
  formed: C-S in methanethiol (CS) 74.4, C-H in CSCS(=O)(=O)NCOC=O 99.8